**Calculated vibrations (gas phase, harmonic)**

O=C(Nc1cnc2c(n1)SCC2)N[C@]12CCCN[C@H]1CCCO2, C15H21N5O2S

Frequencies (harmonic, cm-1): 18, 25, 51, 61, 77, 100, 139, 143, 154, 164, 189, 202, 219, 243, 261, 308, 342, 348, 359, 384, 407, 425, 442, 456, 468, 480, 503, 516, 536, 556, 602, 612, 638, 657, 696, 708, 724, 741, 768, 774, 780, 800, 817, 843, 863, 872, 884, 897, 910, 925, 935, 947, 985, 994, 1010, 1012, 1029, 1051, 1062, 1089, 1095, 1102, 1121, 1139, 1151, 1160, 1164, 1173, 1204, 1209, 1227, 1237, 1250, 1262, 1269, 1304, 1306, 1315, 1324, 1333, 1356, 1356, 1361, 1371, 1379, 1384, 1386, 1392, 1404, 1419, 1457, 1464, 1478, 1480, 1490, 1494, 1496, 1502, 1508, 1510, 1515, 1582, 1586, 1615, 1764, 3027, 3028, 3037, 3038, 3042, 3045, 3047, 3056, 3072, 3085, 3094, 3102, 3106, 3112, 3114, 3119, 3143, 3258, 3516, 3521, 3626
Zero-point energy: 230.9 kcal/mol
Entropy at 298.15 K (vibrations below 60 cm^-1 counted as 60): 603.9 J/(mol K)
Rotational constants (GHz): 0.537, 0.110, 0.107

O=C(Nc1cnc2c(n1)SCC2)N[C@]12CCCN[C@@H]1CCCO2, C15H21N5O2S

Frequencies (harmonic, cm-1): 18, 25, 55, 73, 80, 130, 136, 146, 154, 166, 187, 220, 257, 263, 311, 324, 335, 343, 376, 388, 428, 434, 447, 455, 470, 498, 517, 530, 559, 577, 588, 623, 638, 652, 678, 697, 730, 745, 778, 784, 788, 820, 827, 853, 865, 875, 893, 912, 916, 927, 930, 944, 995, 1000, 1011, 1015, 1033, 1061, 1076, 1090, 1102, 1104, 1129, 1151, 1153, 1166, 1173, 1180, 1204, 1219, 1220, 1232, 1242, 1263, 1290, 1299, 1305, 1309, 1323, 1328, 1343, 1355, 1362, 1369, 1382, 1384, 1388, 1409, 1418, 1424, 1453, 1464, 1479, 1483, 1488, 1494, 1495, 1496, 1500, 1509, 1512, 1580, 1586, 1614, 1761, 2939, 2952, 3036, 3038, 3039, 3044, 3050, 3051, 3071, 3085, 3094, 3098, 3098, 3108, 3114, 3123, 3142, 3258, 3520, 3529, 3568
Zero-point energy: 231.2 kcal/mol
Entropy at 298.15 K (vibrations below 60 cm^-1 counted as 60): 593.8 J/(mol K)
Rotational constants (GHz): 0.556, 0.113, 0.107

C#C[C@H]1C[C@H]2CO[C@H]2C[C@H]1C(F)(F)F, C10H11F3O

Frequencies (harmonic, cm-1): 50, 82, 101, 117, 165, 180, 216, 250, 304, 345, 353, 368, 405, 469, 527, 538, 584, 614, 651, 660, 674, 706, 727, 819, 828, 872, 893, 931, 968, 992, 1003, 1023, 1044, 1091, 1116, 1146, 1156, 1163, 1171, 1201, 1204, 1261, 1263, 1286, 1300, 1317, 1322, 1344, 1350, 1375, 1388, 1402, 1411, 1426, 1489, 1503, 1534, 2172, 3036, 3040, 3055, 3063, 3067, 3067, 3084, 3090, 3119, 3121, 3460
Zero-point energy: 123.0 kcal/mol
Entropy at 298.15 K (vibrations below 60 cm^-1 counted as 60): 455.8 J/(mol K)
Rotational constants (GHz): 1.140, 0.529, 0.464

C#C[C@H]1C[C@@H]2CO[C@H]2C[C@@H]1C(F)(F)F, C10H11F3O

Frequencies (harmonic, cm-1): 51, 80, 109, 128, 163, 225, 247, 280, 309, 329, 342, 386, 395, 482, 526, 533, 579, 590, 634, 653, 660, 687, 783, 799, 824, 843, 903, 947, 965, 976, 997, 1033, 1051, 1076, 1122, 1142, 1162, 1166, 1187, 1192, 1212, 1228, 1255, 1287, 1301, 1308, 1320, 1334, 1348, 1365, 1371, 1415, 1439, 1462, 1504, 1507, 1524, 2172, 3015, 3032, 3056, 3063, 3067, 3070, 3081, 3117, 3123, 3132, 3461
Zero-point energy: 123.1 kcal/mol
Entropy at 298.15 K (vibrations below 60 cm^-1 counted as 60): 452.2 J/(mol K)
Rotational constants (GHz): 0.909, 0.612, 0.458

NCc1cc(S)no1, C4H6N2OS

Frequencies (harmonic, cm-1): 50, 120, 192, 217, 248, 278, 368, 406, 486, 640, 670, 738, 798, 872, 900, 917, 941, 991, 1016, 1107, 1128, 1164, 1292, 1367, 1388, 1417, 1481, 1487, 1638, 1671, 2710, 3068, 3119, 3278, 3507, 3593
Zero-point energy: 64.7 kcal/mol
Entropy at 298.15 K (vibrations below 60 cm^-1 counted as 60): 373.6 J/(mol K)
Rotational constants (GHz): 5.901, 0.860, 0.791

CN(C)[C@H]1CCCCC[C@H](F)C1, C10H20FN

Frequencies (harmonic, cm-1): 67, 91, 127, 175, 190, 220, 252, 255, 271, 290, 304, 348, 372, 406, 430, 449, 470, 495, 587, 615, 760, 768, 813, 849, 876, 891, 903, 946, 1003, 1012, 1031, 1053, 1071, 1098, 1111, 1120, 1130, 1133, 1151, 1187, 1198, 1208, 1227, 1259, 1265, 1290, 1301, 1317, 1339, 1350, 1371, 1380, 1390, 1394, 1402, 1403, 1421, 1428, 1444, 1470, 1480, 1487, 1490, 1493, 1499, 1506, 1510, 1512, 1522, 1527, 2940, 2945, 3013, 3022, 3033, 3035, 3041, 3054, 3057, 3061, 3062, 3067, 3073, 3075, 3077, 3081, 3103, 3108, 3118, 3121
Zero-point energy: 184.8 kcal/mol
Entropy at 298.15 K (vibrations below 60 cm^-1 counted as 60): 450.0 J/(mol K)
Rotational constants (GHz): 1.214, 0.710, 0.527